Calculated reaction thermochemistry (isolated molecules, 298.15 K, from a machine-learned potential, ±0.7 kcal/mol):

reaction: type; ΔH (kcal/mol); Gibbs energy of reaction (kcal/mol)
- BrC1CCCC1c1ccccc1 + ClCl → ClC1CCC(Br)C1c1ccccc1 + Cl: chlorination of a saturated carbon; -30.4; -29.7
- BrC1CCCC1c1ccccc1 + ClCl → Clc1ccc(C2CCCC2Br)cc1 + Cl: chlorination of the aromatic ring; -29.3; -28.8
- BrC1CCCC1c1ccccc1 + ClCl → Clc1ccccc1C1CCCC1Br + Cl: chlorination of the aromatic ring; -30.4; -29.5
- BrC1CCCC1c1ccccc1 + ClCl → ClC1CCC(c2ccccc2)C1Br + Cl: chlorination of a saturated carbon; -31.1; -30.3
- BrC1CCCC1c1ccccc1 + N → NC1CCCC1c1ccccc1 + Br: exchange of bromine for amino; 3.9; 3.8
- BrC1CCCC1c1ccccc1 + O[N+](=O)[O-] → O=[N+]([O-])c1ccc(C2CCCC2Br)cc1 + O: nitration of the aromatic ring with nitric acid; -31.3; -30.2
- BrC1CCCC1c1ccccc1 + O[N+](=O)[O-] → O=[N+]([O-])c1cccc(C2CCCC2Br)c1 + O: nitration of the aromatic ring with nitric acid; -31.5; -30.1
- BrC1CCCC1c1ccccc1 → C1=CC(c2ccccc2)CC1 + Br: loss of hydrogen bromide; 15.2; 4.0
- CC(=O)CNC(=O)C(N)C=O + [H][H] → CC(=O)CNC(=O)C(N)CO: hydrogenation of the C=O bond; -19.6; -9.6
- CC(=O)CNC(=O)C(N)C=O + O → CC(=O)CN + NC(C=O)C(=O)O: hydrolysis of the C(=O)-N bond; 9.0; 7.5
- CC(=O)CNC(=O)C(N)C=O + C#N → CC(=O)CNC(=O)C(N)C(O)C#N: addition of hydrogen cyanide to the carbonyl group; -14.2; -1.7
- CC(=O)CNC(=O)C(N)C=O + C → CC(=O)CNC(C)=O + NCC=O: exchange of groups with methane; 6.5; 2.9
- CC(=O)CNC(=O)C(N)C=O + CO → COC(O)C(N)C(=O)NCC(C)=O: addition of methanol to the carbonyl group; -12.1; 1.2
- CC(=O)CNC(=O)C(N)C=O + OO → CC(=O)CNC(=O)C(N)C(=O)O + O: oxidation of the C(=O)-H group with hydrogen peroxide; -89.5; -87.4
- CC(=O)CNC(=O)C(N)C=O + O → CC(=O)CNC(=O)C(N)C(O)O: hydration of the carbonyl group; -9.5; 2.9
- CC(=O)CNC(=O)C(N)C=O + O → CC(O)(O)CNC(=O)C(N)C=O: hydration of the carbonyl group; -7.8; 5.4
- O=P(O)(O)OCC(O)F + ClCl → O=P(O)(O)OCC(O)(F)Cl + Cl: chlorination of a saturated carbon; -29.1; -28.3
- O=P(O)(O)OCC(O)F + ClCl → O=P(O)(O)OC(Cl)C(O)F + Cl: chlorination of a saturated carbon; -25.6; -25.1
- O=P(O)(O)OCC(O)F → O=P(O)(O)OC=CF + O: loss of water; 24.6; 12.0
- O=P(O)(O)OCC(O)F + C → CCOP(=O)(O)O + OCF: exchange of groups with methane; 8.5; 5.0
- O=P(O)(O)OCC(O)F → O=C(F)COP(=O)(O)O + [H][H]: loss of hydrogen from the alcohol; 11.1; 2.5
- O=P(O)(O)OCC(O)F + O → O=P(O)(O)O + OCC(O)F: hydrolysis of the phosphate; 2.3; 0.8
- O=P(O)(O)OCC(O)F + C → CC(O)F + COP(=O)(O)O: exchange of groups with methane; 5.1; 1.7
- CC(=O)Oc1nc(C=O)cs1 + O → CC(=O)O + O=Cc1csc(O)n1: hydrolysis of the C(=O)-O bond; -6.5; -7.5
- CC(=O)Oc1nc(C=O)cs1 + CN → CN=Cc1csc(OC(C)=O)n1 + O: imine formation with methylamine; -6.1; -4.8
- CC(=O)Oc1nc(C=O)cs1 + OO → CC(=O)Oc1nc(C(=O)O)cs1 + O: oxidation of the C(=O)-H group with hydrogen peroxide; -86.6; -85.0
- CC(=O)Oc1nc(C=O)cs1 + [H][H] → CC(=O)Oc1nc(CO)cs1: hydrogenation of the C=O bond; -16.4; -7.9
- CC(=O)Oc1nc(C=O)cs1 + ClCl → O=Cc1csc(OC(=O)CCl)n1 + Cl: chlorination of a saturated carbon; -21.8; -21.0
- CC(=O)Oc1nc(C=O)cs1 + O → CC(=O)Oc1nc(C(O)O)cs1: hydration of the carbonyl group; -4.3; 6.9
- CC(=O)Oc1nc(C=O)cs1 + NO → CC(=O)Oc1nc(C=NO)cs1 + O: oxime formation; -13.4; -11.6
- CSC1C=CCOO1 + [H][H] → CSC1CCCOO1: hydrogenation of the C=C bond; -30.5; -21.5
- CSC1C=CCOO1 + O → CSC1OOCCC1O: addition of water to the C=C bond; -11.2; 0.1
- CSC1C=CCOO1 + Br → CSC1CC(Br)COO1: addition of hydrogen bromide to the C=C bond; -17.9; -6.9
- CSC1C=CCOO1 + ClCl → CSC1(Cl)C=CCOO1 + Cl: chlorination of a saturated carbon; -29.7; -28.8
- CSC1C=CCOO1 + Cl → CSC1OOCCC1Cl: addition of hydrogen chloride to the C=C bond; -14.6; -3.4
- CSC1C=CCOO1 + BrBr → CSC1OOCC(Br)C1Br: addition of bromine to the C=C bond; -27.7; -15.9
- CSC1C=CCOO1 + Cl → CSC1CC(Cl)COO1: addition of hydrogen chloride to the C=C bond; -16.6; -5.8
- CSC1C=CCOO1 + ClCl → CSC1C=CC(Cl)OO1 + Cl: chlorination of a saturated carbon; -31.3; -30.6
- C#Cc1cc(C(C)=O)[nH]n1 + [H][H] → C=Cc1cc(C(C)=O)[nH]n1: hydrogenation of the C#C bond to C=C; -43.6; -34.8
- C#Cc1cc(C(C)=O)[nH]n1 + O → C#Cc1cc(C(C)(O)O)[nH]n1: hydration of the carbonyl group; -2.1; 9.9
- C#Cc1cc(C(C)=O)[nH]n1 + CO → C#Cc1cc(C(C)(O)OC)[nH]n1: addition of methanol to the carbonyl group; -6.5; 6.8
- C#Cc1cc(C(C)=O)[nH]n1 + O[N+](=O)[O-] → C#Cc1n[nH]c(C(C)=O)c1[N+](=O)[O-] + O: nitration of the aromatic ring with nitric acid; -20.9; -19.0
- C#Cc1cc(C(C)=O)[nH]n1 + [H][H] → C#Cc1cc(C(C)O)[nH]n1: hydrogenation of the C=O bond; -11.1; -2.0
- C#Cc1cc(C(C)=O)[nH]n1 + C → C#Cc1cc(C)[nH]n1 + CC=O: exchange of groups with methane; 10.9; 8.4
- C#Cc1cc(C(C)=O)[nH]n1 + NO → C#Cc1cc(C(C)=NO)[nH]n1 + O: oxime formation; -11.3; -9.1
- C#Cc1cc(C(C)=O)[nH]n1 + ClCl → C#Cc1cc(C(=O)CCl)[nH]n1 + Cl: chlorination of a saturated carbon; -23.2; -22.5
- CC(C)C1CC(Br)CCC1=O → CC(C)C1CC=CCC1=O + Br: loss of hydrogen bromide; 17.3; 6.1
- CC(C)C1CC(Br)CCC1=O + NO → CC(C)C1CC(Br)CCC1=NO + O: oxime formation; -10.8; -9.3
- CC(C)C1CC(Br)CCC1=O + Cl → CC(C)C1CC(Cl)CCC1=O + Br: exchange of bromine for chlorine; 1.9; 1.8
- CC(C)C1CC(Br)CCC1=O + O → CC(C)C1CC(Br)CCC1(O)O: hydration of the carbonyl group; -5.1; 6.8
- CC(C)C1CC(Br)CCC1=O + CO → COC1(O)CCC(Br)CC1C(C)C: addition of methanol to the carbonyl group; -7.2; 5.9
- CC(C)C1CC(Br)CCC1=O + [H][H] → CC(C)C1CC(Br)CCC1O: hydrogenation of the C=O bond; -14.6; -5.9
- CC(C)C1CC(Br)CCC1=O + CN → CN=C1CCC(Br)CC1C(C)C + O: imine formation with methylamine; 0.5; 1.6
- CC(C)C1CC(Br)CCC1=O + ClCl → CC(CCl)C1CC(Br)CCC1=O + Cl: chlorination of a saturated carbon; -28.4; -27.7
- CC(=O)c1c[nH]c(CN)n1 + C → CC + NCc1nc(C=O)c[nH]1: exchange of groups with methane; 10.1; 9.7
- CC(=O)c1c[nH]c(CN)n1 + ClCl → NCc1nc(C(=O)CCl)c[nH]1 + Cl: chlorination of a saturated carbon; -24.9; -24.2
- CC(=O)c1c[nH]c(CN)n1 + CO → COC(C)(O)c1c[nH]c(CN)n1: addition of methanol to the carbonyl group; -6.1; 7.5
- CC(=O)c1c[nH]c(CN)n1 + C#N → CC(O)(C#N)c1c[nH]c(CN)n1: addition of hydrogen cyanide to the carbonyl group; -7.8; 3.9
- CC(=O)c1c[nH]c(CN)n1 + ClCl → CC(=O)c1c[nH]c(C(N)Cl)n1 + Cl: chlorination of a saturated carbon; -31.5; -30.8
- CC(=O)c1c[nH]c(CN)n1 + O → CC(O)(O)c1c[nH]c(CN)n1: hydration of the carbonyl group; -1.7; 10.3
- CC(=O)c1c[nH]c(CN)n1 + ClCl → CC(=O)c1nc(CN)[nH]c1Cl + Cl: chlorination of the aromatic ring; -24.7; -24.2
- CC(=O)c1c[nH]c(CN)n1 + NO → CC(=NO)c1c[nH]c(CN)n1 + O: oxime formation; -9.3; -7.8